Calculated reaction enthalpies from bond strengths (isolated molecules, 298.15 K, bond dissociation enthalpies in kJ/mol, from a machine-learned potential, ±2 kJ/mol):

CCCOC(=O)C(O)CO + hydrogen bromide, Br → O=C(OCCCBr)C(O)CO + hydrogen, [H][H]; broken C-H in CCCOC(=O)C(O)CO 428.3, Br-H in hydrogen bromide, Br 364.7; formed C-Br in O=C(OCCCBr)C(O)CO 299.3, H-H in hydrogen, [H][H] 435.4; ΔH 793.0 - 734.7 = 58.3 kJ/mol